## Bond dissociation enthalpies, calculated (isolated molecules, 298.15 K, ±2 kJ/mol)

### O=C(O)C1CCC(Cl)C1

| bond | radicals formed | bond dissociation enthalpy (kJ/mol) |
| --- | --- | --- |
| C-Cl | O=C(O)C1C[CH]CC1 + chlorine atom ([Cl]) | 349.5 |
| C-H | O=C(O)[C]1CCC(Cl)C1 + hydrogen atom ([H]) | 373.6 |
| C-C | O=[C]O + ClC1C[CH]CC1 | 375.3 |
| C-H | O=C(O)C1CC[C](Cl)C1 + hydrogen atom ([H]) | 401.6 |
| C-H | O=C(O)C1C[CH]C(Cl)C1 + hydrogen atom ([H]) | 402.5 |
| C-H | O=C(O)C1[CH]C(Cl)CC1 + hydrogen atom ([H]) | 403.5 |
| C-H | O=C(O)C1[CH]CC(Cl)C1 + hydrogen atom ([H]) | 409.2 |
| C-O | O=[C]C1CCC(Cl)C1 + hydroxyl radical ([OH]) | 457.7 |
| O-H | [O]C(=O)C1CCC(Cl)C1 + hydrogen atom ([H]) | 458.5 |

### O=C(O)C1CCC(F)C1

| bond | radicals formed | bond dissociation enthalpy (kJ/mol) |
| --- | --- | --- |
| C-H | O=C(O)[C]1CCC(F)C1 + hydrogen atom ([H]) | 374.6 |
| C-C | O=[C]O + FC1C[CH]CC1 | 376.8 |
| C-H | O=C(O)C1[CH]CC(F)C1 + hydrogen atom ([H]) | 408.9 |
| C-H | O=C(O)C1C[CH]C(F)C1 + hydrogen atom ([H]) | 414.7 |
| C-H | O=C(O)C1[CH]C(F)CC1 + hydrogen atom ([H]) | 417.8 |
| C-H | O=C(O)C1CC[C](F)C1 + hydrogen atom ([H]) | 418.0 |
| C-O | O=[C]C1CCC(F)C1 + hydroxyl radical ([OH]) | 457.5 |
| O-H | [O]C(=O)C1CCC(F)C1 + hydrogen atom ([H]) | 458.5 |
| C-F | O=C(O)C1C[CH]CC1 + fluorine atom ([F]) | 474.7 |